Bonds broken and formed (calculated, isolated molecules, 298.15 K, bond dissociation enthalpies in kJ/mol, ±2 kJ/mol)

O=C(C=CCc1ccccc1)CBr + ammonia, N → NCC=CC(=O)CBr + benzene, c1ccccc1
Broken: C-C in O=C(C=CCc1ccccc1)CBr 358.6, N-H in ammonia, N 448.6
Formed: C-N in NCC=CC(=O)CBr 285.7, C-H in benzene, c1ccccc1 471.0
ΔH = 807.2 - 756.7 = 50.5 kJ/mol

COC(=O)NCCc1ccccc1 + methane, C → CCOC(=O)NCCc1ccccc1 + hydrogen, [H][H]
Broken: C-H in COC(=O)NCCc1ccccc1 414.1, C-H in methane, C 438.0
Formed: C-C in CCOC(=O)NCCc1ccccc1 376.4, H-H in hydrogen, [H][H] 435.4
ΔH = 852.1 - 811.8 = 40.3 kJ/mol